**Geometry and vibrations of Cc1nc([P@@](C)[C@@H](CN)C(F)F)cc(NO)c1[C@H](O)P(C)C, C13H23F2N3O2P2 (computed, isolated molecules, Å, at the energy minimum)**

45
Cc1nc([P@@](C)[C@@H](CN)C(F)F)cc(NO)c1[C@H](O)P(C)C C13H23F2N3O2P2
C 0.0293 -1.9809 -2.0207
C 0.1211 -0.6601 -1.3065
N 1.1238 -0.5593 -0.4264
C 1.2793 0.5903 0.2402
P 2.7385 0.6316 1.3419
C 2.2892 1.9590 2.5266
C 2.4744 -0.9452 2.2887
C 3.7722 -1.3757 2.9763
N 4.7268 -1.8421 1.9775
C 1.3370 -0.9882 3.2787
F 0.1823 -0.5064 2.7489
F 1.6122 -0.2262 4.3789
C 0.4595 1.6958 0.0461
C -0.5833 1.5859 -0.8625
N -1.4342 2.6759 -1.1598
O -1.2536 3.7578 -0.2609
C -0.7735 0.3854 -1.5662
C -1.8792 0.2569 -2.5806
O -1.8167 1.2502 -3.6013
P -3.5658 0.3099 -1.7698
C -3.5095 -1.2690 -0.8383
C -4.5697 -0.1872 -3.2167
H -0.9125 -2.4885 -1.8126
H 0.1059 -1.8525 -3.1006
H 0.8469 -2.6101 -1.6831
H 2.9640 1.9018 3.3793
H 2.4513 2.9206 2.0409
H 1.2629 1.8937 2.8808
H 2.2462 -1.6771 1.5094
H 4.1433 -0.5527 3.5984
H 3.5582 -2.2074 3.6523
H 4.9198 -1.0968 1.3189
H 5.6053 -2.0794 2.4177
H 1.1387 -2.0004 3.6349
H 0.5969 2.6111 0.5969
H -2.4099 2.3951 -1.0695
H -0.9980 4.4806 -0.8390
H -1.7910 -0.6952 -3.1024
H -1.6371 2.0956 -3.1715
H -3.2708 -2.1131 -1.4872
H -4.4807 -1.4470 -0.3784
H -2.7668 -1.2022 -0.0438
H -4.2261 -1.1359 -3.6325
H -5.6142 -0.2836 -2.9233
H -4.4924 0.5848 -3.9795

Vibrational wavenumbers, cm⁻¹: 21, 22, 38, 56, 70, 82, 88, 104, 109, 127, 143, 152, 164, 168, 179, 190, 197, 198, 205, 212, 223, 236, 240, 253, 266, 274, 284, 300, 308, 314, 367, 374, 385, 414, 457, 477, 485, 543, 551, 567, 575, 600, 608, 654, 694, 715, 739, 744, 755, 771, 818, 830, 859, 864, 885, 891, 898, 916, 927, 936, 948, 969, 992, 1005, 1037, 1043, 1047, 1058, 1088, 1100, 1133, 1137, 1166, 1192, 1210, 1235, 1246, 1256, 1294, 1316, 1320, 1326, 1329, 1330, 1339, 1391, 1398, 1401, 1405, 1423, 1434, 1437, 1461, 1466, 1467, 1470, 1476, 1480, 1482, 1498, 1500, 1506, 1524, 1601, 1627, 1659, 2986, 3025, 3028, 3042, 3042, 3046, 3061, 3075, 3084, 3107, 3114, 3116, 3128, 3128, 3141, 3144, 3154, 3242, 3407, 3493, 3583, 3732, 3824
Zero-point energy: 227.9 kcal/mol
Entropy at 298.15 K (vibrations below 60 cm^-1 counted as 60): 718.5 J/(mol K)
Rotational constants (GHz): 0.431, 0.127, 0.121